**Dissociation curves (computed, isolated molecules, molecules kept rigid in the shapes that they have in contact, zero with the same shapes far apart, machine-learned potential, ±0.4 kJ/mol)**

O=C=O and [SiH4], C···Si

distance (Å)  interaction energy (kJ/mol)
3.22          -1.3
3.42          -4.0
3.62          -4.6
3.82          -4.3
4.02          -3.6
4.32          -2.6
4.62          -1.8
5.12          -1.0
5.62          -0.6
6.62          -0.2
7.62          -0.1
9.62          0.0

[SiH3]C=C=CCl and CC(N)=O, Si···N

distance (Å)  interaction energy (kJ/mol)
3.24          -12.9
3.44          -20.0
3.64          -21.7
3.84          -20.7
4.04          -18.4
4.34          -14.6
4.64          -11.1
5.14          -6.8
5.64          -4.1
6.64          -1.7
7.64          -0.7
9.64          -0.2

N/C=C/CO and COC, H···O

distance (Å)  interaction energy (kJ/mol)
1.63          -8.4
1.83          -21.0
2.03          -23.8
2.23          -22.4
2.43          -19.6
2.73          -15.1
3.03          -11.3
3.53          -7.0
4.03          -4.4
5.03          -2.0
6.03          -1.0
8.03          -0.4

C/N=C/CCCl and c1cc[nH]c1, N···H

distance (Å)  interaction energy (kJ/mol)
1.69          -16.9
1.89          -32.8
2.09          -36.4
2.29          -34.3
2.49          -30.2
2.79          -23.2
3.09          -17.2
3.59          -10.1
4.09          -5.9
5.09          -2.1
6.09          -0.9
8.09          -0.3